Tautomeric equilibria, computed (gas phase, 298.15 K, ±0.018 to 0.04 eV)

| tautomer A | tautomer B | ΔH (A to B) (eV) | ΔG (A to B) (eV) |
| --- | --- | --- | --- |
| C=C(O)N(C)CCOC | COCCN(C)C(C)=O | -0.998 | -1.055 |
| Cc1ccc(CC#CO)cc1 | Cc1ccc(CC=C=O)cc1 | -1.343 | -1.292 |
| N=C(O)C1CCC1CN | NCC1CCC1C(N)=O | -0.587 | -0.620 |
| NCC1CCC1=C(N)O | NCC1CCC1C(N)=O | -1.119 | -1.107 |
| O=C(O)C(F)(F)c1ccc(N=C(O)c2ccccc2)cc1 | O=C(Nc1ccc(C(F)(F)C(=O)O)cc1)c1ccccc1 | -0.441 | -0.439 |
| O=S(=O)(C=C(O)O)NCc1ccccc1 | O=C(O)CS(=O)(=O)NCc1ccccc1 | -0.686 | -0.689 |
| CC=c1ccc2c(c1)NCC=2S | CCc1ccc2c(S)c[nH]c2c1 | -1.291 | -1.259 |
| CCc1ccc2c(c1)=NCC=2S | CCc1ccc2c(S)c[nH]c2c1 | -1.036 | -1.018 |
| CCc1ccc2c(c1)NCC2=S | CCc1ccc2c(S)c[nH]c2c1 | -0.351 | -0.368 |